Conformers, computed (isolated molecules, atoms numbered as in the SMILES, hydrogens last, machine-learned potential, ±0.1 kcal/mol):

CC(C)c1cnccc1Br

| conformer | shape | relative energy (kcal/mol) |
| --- | --- | --- |
| 1 | C1-C2-C4-C5 28° | 0.00 |
| 2 | C1-C2-C4-C5 -116° | 1.61 |

CC(C)c1cnccc1C(=O)O

| conformer | shape | relative energy (kcal/mol) |
| --- | --- | --- |
| 1 | C1-C2-C4-C5 36°; C8-C9-C10-O11 155°; C9-C10-O12-H23 178° | 0.00 |
| 2 | C1-C2-C4-C5 -77°; C8-C9-C10-O11 -34°; C9-C10-O12-H23 -178° | 1.17 |
| 3 | C1-C2-C4-C5 135°; C8-C9-C10-O11 -50°; C9-C10-O12-H23 -178° | 3.02 |
| 4 | C1-C2-C4-C5 68°; C8-C9-C10-O11 54°; C9-C10-O12-H23 2° | 5.58 |

CC(C)c1cnccc1C(C)(C)C

| conformer | shape | relative energy (kcal/mol) |
| --- | --- | --- |
| 1 | C1-C2-C4-C5 62°; C8-C9-C10-C11 -118° | 0.00 |
| 2 | C1-C2-C4-C5 -33°; C8-C9-C10-C11 52° | 4.11 |

CC(C)c1cnccc1N

| conformer | shape | relative energy (kcal/mol) |
| --- | --- | --- |
| 1 | C1-C2-C4-C5 -105°; C8-C9-N10-H21 -157° | 0.00 |
| 2 | C1-C2-C4-C5 99°; C8-C9-N10-H21 -155° | 0.15 |
| 3 | C1-C2-C4-C5 113°; C8-C9-N10-H21 -22° | 1.26 |

CC(C)c1cnccc1N(C)C

| conformer | shape | relative energy (kcal/mol) |
| --- | --- | --- |
| 1 | C1-C2-C4-C5 -65°; C8-C9-N10-C11 112° | 0.00 |
| 2 | C1-C2-C4-C5 118°; C8-C9-N10-C11 62° | 2.30 |
| 3 | C1-C2-C4-C5 -68°; C8-C9-N10-C11 -106° | 4.68 |

CC(C)c1cnccc1S

| conformer | shape | relative energy (kcal/mol) |
| --- | --- | --- |
| 1 | C1-C2-C4-C5 26°; C8-C9-S10-H21 169° | 0.00 |
| 2 | C1-C2-C4-C5 -118°; C8-C9-S10-H21 94° | 3.13 |